Computed bonds broken and formed (gas phase, 298.15 K, bond dissociation enthalpies in kJ/mol, ±2 kJ/mol):

CN(CC=O)C(=O)CBr + chloromethane, CCl -> CN(C)CC=O + O=C(Cl)CBr
Broken: N-C in CN(CC=O)C(=O)CBr 379.7, C-Cl in chloromethane, CCl 349.7
Formed: N-C in CN(C)CC=O 329.5, C-Cl in O=C(Cl)CBr 337.9
ΔH = 729.4 - 667.4 = 62.0 kJ/mol

N=C(C[N+](=O)[O-])OCCF + hydrogen, [H][H] -> O=[NH+][O-] + CC(=N)OCCF
Broken: N-C in N=C(C[N+](=O)[O-])OCCF 214.3, H-H in hydrogen, [H][H] 435.4
Formed: N-H in O=[NH+][O-] 294.5, C-H in CC(=N)OCCF 403.3
ΔH = 649.7 - 697.8 = -48.1 kJ/mol